Effects of one substituent (calculated, gas phase, 298.15 K, ±0.03 eV)

**Bond dissociation enthalpy**

substituent: molecule | product | bond dissociation enthalpy (eV)
fluoro: O=C(CC(F)(F)F)OCF | O=[C]OCF + [CH2]C(F)(F)F | 3.977
methylthio: CSCOC(=O)CC(F)(F)F | CSCO[C]=O + [CH2]C(F)(F)F | 3.990
cyclopropyl: O=C(CC(F)(F)F)OCC1CC1 | O=[C]OCC1CC1 + [CH2]C(F)(F)F | 3.997
amino: NCOC(=O)CC(F)(F)F | NCO[C]=O + [CH2]C(F)(F)F | 3.999
tert-butyl: CC(C)(C)COC(=O)CC(F)(F)F | CC(C)(C)CO[C]=O + [CH2]C(F)(F)F | 4.002
aminomethyl: NCCOC(=O)CC(F)(F)F | NCCO[C]=O + [CH2]C(F)(F)F | 4.003
phenyl: O=C(CC(F)(F)F)OCc1ccccc1 | O=[C]OCc1ccccc1 + [CH2]C(F)(F)F | 4.004
vinyl: C=CCOC(=O)CC(F)(F)F | C=CCO[C]=O + [CH2]C(F)(F)F | 4.007
chloro: O=C(CC(F)(F)F)OCCl | O=[C]OCCl + [CH2]C(F)(F)F | 4.008
trimethylsilyl: C[Si](C)(C)COC(=O)CC(F)(F)F | C[Si](C)(C)CO[C]=O + [CH2]C(F)(F)F | 4.013
ethynyl: C#CCOC(=O)CC(F)(F)F | C#CCO[C]=O + [CH2]C(F)(F)F | 4.021
hydroxy: O=C(CC(F)(F)F)OCO | O=[C]OCO + [CH2]C(F)(F)F | 4.035
acetamido: CC(=O)NCOC(=O)CC(F)(F)F | CC(=O)NCO[C]=O + [CH2]C(F)(F)F | 4.036
carbamoyl: NC(=O)COC(=O)CC(F)(F)F | NC(=O)CO[C]=O + [CH2]C(F)(F)F | 4.044
methylsulfonyl: CS(=O)(=O)COC(=O)CC(F)(F)F | CS(=O)(=O)CO[C]=O + [CH2]C(F)(F)F | 4.047
cyano: N#CCOC(=O)CC(F)(F)F | N#CCO[C]=O + [CH2]C(F)(F)F | 4.049
formyl: O=CCOC(=O)CC(F)(F)F | O=[C]OCC=O + [CH2]C(F)(F)F | 4.069
methoxycarbonyl: COC(=O)COC(=O)CC(F)(F)F | COC(=O)CO[C]=O + [CH2]C(F)(F)F | 4.083
carboxy: O=C(O)COC(=O)CC(F)(F)F | O=[C]OCC(=O)O + [CH2]C(F)(F)F | 4.083
acetyl: CC(=O)COC(=O)CC(F)(F)F | CC(=O)CO[C]=O + [CH2]C(F)(F)F | 4.085

dimethylamino: CN(C)c1cccc(N)c1 | CN(C)c1[c]ccc(N)c1 + [H] | 4.864
methylthio: CSc1cccc(N)c1 | CSc1[c]ccc(N)c1 + [H] | 4.867
acetyl: CC(=O)c1cccc(N)c1 | CC(=O)c1[c]ccc(N)c1 + [H] | 4.895
isopropyl: CC(C)c1cccc(N)c1 | CC(C)c1[c]ccc(N)c1 + [H] | 4.899
cyclopropyl: Nc1cccc(C2CC2)c1 | Nc1cc[c]c(C2CC2)c1 + [H] | 4.903
aminomethyl: NCc1cccc(N)c1 | NCc1[c]ccc(N)c1 + [H] | 4.924
phenyl: Nc1cccc(-c2ccccc2)c1 | Nc1cc[c]c(-c2ccccc2)c1 + [H] | 4.924
benzyl: Nc1cccc(Cc2ccccc2)c1 | Nc1cc[c]c(Cc2ccccc2)c1 + [H] | 4.928
hydroxymethyl: Nc1cccc(CO)c1 | Nc1cc[c]c(CO)c1 + [H] | 4.932
acetamido: CC(=O)Nc1cccc(N)c1 | CC(=O)Nc1[c]ccc(N)c1 + [H] | 4.945
amino: Nc1cccc(N)c1 | Nc1[c]ccc(N)c1 + [H] | 4.953
formyl: Nc1cccc(C=O)c1 | Nc1cc[c]c(C=O)c1 + [H] | 4.962
methoxycarbonyl: COC(=O)c1cccc(N)c1 | COC(=O)c1[c]ccc(N)c1 + [H] | 4.972
carboxy: Nc1cccc(C(=O)O)c1 | Nc1cc[c]c(C(=O)O)c1 + [H] | 4.979
acetoxy: CC(=O)Oc1cccc(N)c1 | CC(=O)Oc1[c]ccc(N)c1 + [H] | 4.983
ethynyl: C#Cc1cccc(N)c1 | C#Cc1[c]ccc(N)c1 + [H] | 4.984
bromo: Nc1cccc(Br)c1 | Nc1cc[c]c(Br)c1 + [H] | 4.990
trifluoromethyl: Nc1cccc(C(F)(F)F)c1 | Nc1cc[c]c(C(F)(F)F)c1 + [H] | 4.995
chloro: Nc1cccc(Cl)c1 | Nc1cc[c]c(Cl)c1 + [H] | 5.008
fluoro: Nc1cccc(F)c1 | Nc1cc[c]c(F)c1 + [H] | 5.038

**Proton affinity**

substituent: molecule | product | proton affinity (eV)
chloro: CC(C)CNC(=O)NCCl | CC(C)CNC(=[OH+])NCCl | 9.276
methylsulfonyl: CC(C)CNC(=O)NCS(C)(=O)=O | CC(C)CNC(=[OH+])NCS(C)(=O)=O | 9.516
formyl: CC(C)CNC(=O)NCC=O | CC(C)CNC(=[OH+])NCC=O | 9.556
H: CNC(=O)NCC(C)C | CNC(=[OH+])NCC(C)C | 9.560
ethynyl: C#CCNC(=O)NCC(C)C | C#CCNC(=[OH+])NCC(C)C | 9.567
ethyl: CCCNC(=O)NCC(C)C | CCCNC(=[OH+])NCC(C)C | 9.629
tert-butyl: CC(C)CNC(=O)NCC(C)(C)C | CC(C)CNC(=[OH+])NCC(C)(C)C | 9.634
carboxy: CC(C)CNC(=O)NCC(=O)O | CC(C)CNC(=[OH+])NCC(=O)O | 9.654
methylthio: CSCNC(=O)NCC(C)C | CSCNC(=[OH+])NCC(C)C | 9.661
cyclopropyl: CC(C)CNC(=O)NCC1CC1 | CC(C)CNC(=[OH+])NCC1CC1 | 9.674
methoxy: COCNC(=O)NCC(C)C | COCNC(=[OH+])NCC(C)C | 9.676
vinyl: C=CCNC(=O)NCC(C)C | C=CCNC(=[OH+])NCC(C)C | 9.716
acetyl: CC(=O)CNC(=O)NCC(C)C | CC(=O)CNC(=[OH+])NCC(C)C | 9.721
phenyl: CC(C)CNC(=O)NCc1ccccc1 | CC(C)CNC(=[OH+])NCc1ccccc1 | 9.748
amino: CC(C)CNC(=O)NCN | CC(C)CNC(=[OH+])NCN | 9.775
methoxycarbonyl: COC(=O)CNC(=O)NCC(C)C | COC(=O)CNC(=[OH+])NCC(C)C | 9.787
benzyl: CC(C)CNC(=O)NCCc1ccccc1 | CC(C)CNC(=[OH+])NCCc1ccccc1 | 9.808
acetamido: CC(=O)NCNC(=O)NCC(C)C | CC(=O)NCNC(=[OH+])NCC(C)C | 10.003
dimethylamino: CC(C)CNC(=O)NCN(C)C | CC(C)CNC(=[OH+])NCN(C)C | 10.039
aminomethyl: CC(C)CNC(=O)NCCN | CC(C)CNC(=[OH+])NCCN | 10.303